Calculated conformers (isolated molecules, atoms numbered as in the SMILES, hydrogens last, machine-learned potential, ±0.4 kJ/mol):

**C=C[C@@H]1CSCC[C@@H]1C(F)F**

| conformer | shape | relative energy (kJ/mol) |
| --- | --- | --- |
| 1 | C1-C2-C3-C4 -125°; C7-C8-C9-F10 60°; C2 on C3 axial; C9 on C8 equatorial | 0.0 |
| 2 | C1-C2-C3-C4 -113°; C7-C8-C9-F10 -48°; C2 on C3 axial; C9 on C8 equatorial | 7.4 |
| 3 | C1-C2-C3-C4 6°; C7-C8-C9-F10 -62°; C2 on C3 equatorial; C9 on C8 axial | 9.1 |
| 4 | C1-C2-C3-C4 10°; C7-C8-C9-F10 65°; C2 on C3 axial; C9 on C8 equatorial | 9.4 |
| 5 | C1-C2-C3-C4 4°; C7-C8-C9-F10 -174°; C2 on C3 axial; C9 on C8 equatorial | 14.6 |

**C=C[C@@H]1CSCC[C@H]1C(F)F**

| conformer | shape | relative energy (kJ/mol) |
| --- | --- | --- |
| 1 | C1-C2-C3-C4 -118°; C7-C8-C9-F10 61°; C2 on C3 equatorial; C9 on C8 equatorial | 0.0 |
| 2 | C1-C2-C3-C4 91°; C7-C8-C9-F10 -57°; C2 on C3 equatorial; C9 on C8 equatorial | 6.8 |
| 3 | C1-C2-C3-C4 -106°; C7-C8-C9-F10 -46°; C2 on C3 equatorial; C9 on C8 equatorial | 7.7 |
| 4 | C1-C2-C3-C4 11°; C7-C8-C9-F10 79°; C2 on C3 equatorial; C9 on C8 equatorial | 11.7 |
| 5 | C1-C2-C3-C4 91°; C7-C8-C9-F10 -171°; C2 on C3 equatorial; C9 on C8 equatorial | 19.7 |

**N[C@@](O)(CC(F)(F)F)C(=O)O**

| conformer | shape | relative energy (kJ/mol) |
| --- | --- | --- |
| 1 | H12-N1-C2-O3 32°; N1-C2-O3-H14 -148°; N1-C2-C4-C5 49°; C2-C4-C5-F6 52°; N1-C2-C9-O10 162°; hydrogen bond O3-H···O10 2.16 Å; hydrogen bond O11-H···N1 1.99 Å | 0.0 |
| 2 | H12-N1-C2-O3 39°; N1-C2-O3-H14 -145°; N1-C2-C4-C5 -70°; C2-C4-C5-F6 -66°; N1-C2-C9-O10 154°; hydrogen bond O3-H···O10 2.14 Å; hydrogen bond O11-H···N1 1.98 Å | 0.1 |
| 3 | H12-N1-C2-O3 56°; N1-C2-O3-H14 -78°; N1-C2-C4-C5 -72°; C2-C4-C5-F6 -68°; N1-C2-C9-O10 85°; hydrogen bond O3-H···O10 2.21 Å | 5.7 |
| 4 | H12-N1-C2-O3 48°; N1-C2-O3-H14 -116°; N1-C2-C4-C5 -179°; C2-C4-C5-F6 -170°; N1-C2-C9-O10 112°; hydrogen bond O3-H···O10 2.04 Å | 6.8 |
| 5 | H12-N1-C2-O3 -87°; N1-C2-O3-H14 -23°; N1-C2-C4-C5 177°; C2-C4-C5-F6 57°; N1-C2-C9-O10 -48°; hydrogen bond O11-H···O3 1.96 Å | 8.6 |

**CSC1Cc2n[nH]nc2C1**

| conformer | shape | relative energy (kJ/mol) |
| --- | --- | --- |
| 1 | C1-S2-C3-C4 175° | 0.0 |
| 2 | C1-S2-C3-C4 62° | 1.0 |
| 3 | C1-S2-C3-C4 -64° | 1.6 |
| 4 | C1-S2-C3-C4 174° | 2.3 |

**C[C@@H]1CCC[C@@H]1C1CC1**

| conformer | shape | relative energy (kJ/mol) |
| --- | --- | --- |
| 1 | C5-C6-C7-C8 83° | 0.0 |
| 2 | C5-C6-C7-C8 159° | 0.0 |
| 3 | C5-C6-C7-C8 -26° | 4.8 |
| 4 | C5-C6-C7-C8 36° | 5.5 |
| 5 | C5-C6-C7-C8 -71° | 14.9 |

**C=CC[P@@](C)[C@]1(C)CO[C@@H]2CCN(C[C@@H](O)NC(C)=O)[C@H]2C1**

| conformer | shape | relative energy (kJ/mol) |
| --- | --- | --- |
| 1 | C1-C2-C3-P4 -125°; C2-C3-P4-C5 -51°; C3-P4-C6-C7 44°; C12-N13-C14-C15 75°; N13-C14-C15-O16 53°; P4 on C6 axial; C7 on C6 equatorial; C11 on C10 equatorial; N13 on C21 equatorial; hydrogen bond O16-H···N13 2.15 Å | 0.0 |
| 2 | C1-C2-C3-P4 105°; C2-C3-P4-C5 64°; C3-P4-C6-C7 -63°; C12-N13-C14-C15 -83°; N13-C14-C15-O16 61°; P4 on C6 axial; C7 on C6 equatorial; C11 on C10 equatorial; N13 on C21 equatorial | 1.1 |
| 3 | C1-C2-C3-P4 130°; C2-C3-P4-C5 161°; C3-P4-C6-C7 43°; C12-N13-C14-C15 -61°; N13-C14-C15-O16 169°; P4 on C6 axial; C7 on C6 equatorial; C11 on C10 equatorial; N13 on C21 equatorial; hydrogen bond O16-H···O20 2.17 Å | 1.1 |
| 4 | C1-C2-C3-P4 90°; C2-C3-P4-C5 -41°; C3-P4-C6-C7 151°; C12-N13-C14-C15 79°; N13-C14-C15-O16 165°; P4 on C6 axial; C7 on C6 equatorial; C11 on C10 equatorial; N13 on C21 equatorial; hydrogen bond O16-H···O20 2.19 Å | 11.0 |
| 5 | C1-C2-C3-P4 105°; C2-C3-P4-C5 67°; C3-P4-C6-C7 67°; C12-N13-C14-C15 73°; N13-C14-C15-O16 52°; hydrogen bond O16-H···N13 2.14 Å | 19.9 |